# Geometry and vibrations (calculated, gas phase, Å, at the energy minimum)

## CC(=O)OC(C)C, C5H10O2

Vibrational wavenumbers, cm⁻¹: 41, 86, 115, 197, 219, 264, 315, 403, 431, 478, 614, 641, 837, 909, 940, 960, 983, 1048, 1072, 1152, 1182, 1215, 1290, 1372, 1387, 1413, 1415, 1426, 1481, 1488, 1491, 1495, 1505, 1519, 1795, 3044, 3048, 3067, 3086, 3121, 3131, 3135, 3142, 3142, 3181
Zero-point energy: 3.985 eV
Entropy at 298.15 K (vibrations below 60 cm^-1 counted as 60): 378.3 J/(mol K)
Rotational constants (GHz): 4.812, 1.714, 1.479

17
C5H10O2
C -0.3500 -2.2988 -1.5179
C 0.4299 -1.1803 -0.8927
O 1.5788 -0.9131 -1.1384
O -0.3261 -0.5060 -0.0094
C 0.3083 0.6127 0.6553
C 0.2773 1.8219 -0.2546
C -0.4612 0.8211 1.9383
H 0.2874 -2.8407 -2.2069
H -0.7217 -2.9661 -0.7436
H -1.2109 -1.8927 -2.0447
H 1.3391 0.3291 0.8622
H 0.8345 1.6297 -1.1682
H 0.7259 2.6771 0.2496
H -0.7530 2.0713 -0.5072
H -1.5023 1.0570 1.7223
H -0.4281 -0.0717 2.5591
H -0.0279 1.6494 2.4969

## CSc1cccc(/C=C\CNC(C)=O)c1, C12H15NOS

Vibrational wavenumbers, cm⁻¹: 26, 53, 60, 71, 80, 107, 124, 159, 184, 210, 248, 255, 259, 328, 344, 409, 424, 444, 462, 467, 530, 556, 611, 644, 680, 695, 733, 745, 752, 808, 880, 902, 913, 935, 966, 987, 990, 993, 1001, 1008, 1013, 1056, 1061, 1108, 1123, 1139, 1188, 1222, 1257, 1264, 1291, 1304, 1345, 1366, 1392, 1409, 1439, 1452, 1474, 1478, 1494, 1502, 1512, 1518, 1552, 1614, 1633, 1691, 1734, 3044, 3044, 3049, 3083, 3126, 3140, 3145, 3154, 3160, 3170, 3175, 3182, 3200, 3207, 3642
Zero-point energy: 6.707 eV
Entropy at 298.15 K (vibrations below 60 cm^-1 counted as 60): 528.1 J/(mol K)
Rotational constants (GHz): 0.627, 0.516, 0.371

30
C12H15NOS
C -2.6010 0.0915 -2.0053
S -2.4945 1.6071 -1.0449
C -0.8014 1.6704 -0.5800
C -0.3828 2.8332 0.0797
C 0.9383 2.9719 0.4733
C 1.8578 1.9583 0.2216
C 1.4486 0.7809 -0.4047
C 2.4438 -0.2782 -0.6501
C 2.2957 -1.6072 -0.5508
C 1.0952 -2.3806 -0.0753
N 0.4416 -1.7645 1.0613
C -0.9031 -1.5982 1.1137
C -1.4074 -0.7460 2.2483
O -1.6530 -2.0807 0.2773
C 0.1170 0.6498 -0.8158
H -2.3967 -0.7801 -1.3889
H -3.6294 0.0505 -2.3573
H -1.9344 0.1335 -2.8642
H -1.0943 3.6272 0.2642
H 1.2555 3.8782 0.9698
H 2.8915 2.0737 0.5192
H 3.4273 0.0803 -0.9338
H 3.1554 -2.2135 -0.8087
H 1.4140 -3.3915 0.1832
H 0.3365 -2.4864 -0.8521
H 1.0103 -1.2507 1.7105
H -2.3566 -1.1443 2.5934
H -0.7042 -0.6915 3.0770
H -1.5780 0.2597 1.8624
H -0.1918 -0.2527 -1.3227

## CN(CCO)C(=O)C[C@H]1CO1, C7H13NO3

Vibrational wavenumbers, cm⁻¹: 41, 62, 73, 79, 141, 171, 182, 208, 294, 312, 370, 414, 447, 474, 527, 549, 605, 707, 784, 804, 861, 879, 906, 942, 994, 1055, 1066, 1077, 1106, 1129, 1156, 1159, 1176, 1186, 1212, 1254, 1288, 1298, 1323, 1355, 1381, 1404, 1436, 1459, 1467, 1483, 1485, 1495, 1510, 1526, 1545, 1550, 1680, 3010, 3036, 3053, 3061, 3068, 3099, 3118, 3119, 3121, 3135, 3208, 3219, 3684
Zero-point energy: 5.580 eV
Entropy at 298.15 K (vibrations below 60 cm^-1 counted as 60): 450.9 J/(mol K)
Rotational constants (GHz): 1.586, 0.853, 0.800

24
C7H13NO3
C -0.8158 0.8417 1.5275
N 0.3997 0.4014 0.8701
C 1.2402 -0.5200 1.6250
C 0.9093 -1.9784 1.3603
O 1.0538 -2.3338 0.0011
C 0.7777 0.7112 -0.3879
O 1.7763 0.2027 -0.9034
C -0.0511 1.6855 -1.1957
C -1.1744 1.0177 -1.9525
C -1.2585 -0.4260 -2.1583
O -2.0978 0.2340 -1.1951
H -1.4463 1.3982 0.8486
H -1.3873 -0.0254 1.8572
H -0.5704 1.4547 2.3960
H 1.1026 -0.3035 2.6851
H 2.2788 -0.3242 1.3635
H 1.5627 -2.5922 1.9885
H -0.1225 -2.1890 1.6504
H 1.5861 -1.6487 -0.4264
H 0.6362 2.1177 -1.9210
H -0.4539 2.4970 -0.5904
H -1.6541 1.6575 -2.6853
H -1.7839 -0.8001 -3.0268
H -0.5074 -1.0778 -1.7306

## O=C(Nc1cnncn1)c1cccc2nccnc12, C12H8N6O

Vibrational wavenumbers, cm⁻¹: 33, 39, 73, 83, 107, 182, 198, 207, 240, 262, 371, 380, 388, 423, 461, 471, 524, 534, 565, 567, 632, 642, 652, 685, 762, 789, 805, 822, 847, 854, 861, 889, 890, 924, 939, 972, 991, 993, 1010, 1015, 1028, 1062, 1062, 1085, 1158, 1159, 1196, 1225, 1256, 1270, 1293, 1320, 1331, 1366, 1386, 1412, 1437, 1482, 1503, 1531, 1546, 1582, 1611, 1623, 1625, 1643, 1745, 3175, 3190, 3199, 3203, 3212, 3219, 3262, 3375
Zero-point energy: 5.322 eV
Entropy at 298.15 K (vibrations below 60 cm^-1 counted as 60): 495.6 J/(mol K)
Rotational constants (GHz): 0.881, 0.218, 0.175

27
C12H8N6O
O 2.5710 -0.2031 0.1766
C 1.3664 -0.0971 0.0468
N 0.7661 0.3053 -1.1149
C 1.3865 0.6513 -2.2989
C 2.7778 0.6464 -2.5247
N 3.2733 0.9931 -3.7008
N 2.4447 1.3529 -4.6859
C 1.1465 1.3427 -4.4194
N 0.5583 1.0088 -3.2687
C 0.4428 -0.4139 1.1968
C 1.0692 -0.8257 2.3517
C 0.3492 -1.1560 3.5171
C -1.0167 -1.0729 3.5320
C -1.7029 -0.6547 2.3699
N -3.0618 -0.5838 2.4196
C -3.6710 -0.1938 1.3277
C -2.9649 0.1384 0.1491
N -1.6583 0.0767 0.0782
C -0.9835 -0.3229 1.1923
H -0.2521 0.3611 -1.1079
H 3.4774 0.3637 -1.7577
H 0.4980 1.6395 -5.2316
H 2.1475 -0.8884 2.3384
H 0.8867 -1.4762 4.3976
H -1.6039 -1.3174 4.4050
H -4.7511 -0.1313 1.3505
H -3.4952 0.4571 -0.7389

## N#CC[C@H](C=O)CC(F)F, C6H7F2NO

Vibrational wavenumbers, cm⁻¹: 33, 58, 98, 133, 178, 202, 230, 299, 374, 391, 406, 518, 534, 646, 751, 778, 873, 882, 959, 966, 1030, 1043, 1110, 1153, 1179, 1224, 1262, 1303, 1328, 1390, 1406, 1410, 1419, 1432, 1477, 1480, 1786, 2298, 2944, 3015, 3060, 3093, 3109, 3111, 3143
Zero-point energy: 3.441 eV
Entropy at 298.15 K (vibrations below 60 cm^-1 counted as 60): 417.8 J/(mol K)
Rotational constants (GHz): 1.581, 1.162, 0.802

17
C6H7F2NO
N 2.7438 -0.1920 -1.8540
C 1.6209 -0.3977 -1.6720
C 0.2158 -0.6593 -1.3687
C 0.0011 -0.7940 0.1413
C -1.4403 -1.1556 0.4337
O -2.2351 -1.4655 -0.4159
C 0.4904 0.3859 0.9870
C -0.2174 1.6936 0.7444
F -1.5640 1.5279 0.8776
F -0.0012 2.1424 -0.5198
H -0.0919 -1.5800 -1.8599
H -0.3936 0.1431 -1.7770
H 0.5780 -1.6590 0.4892
H -1.7171 -1.1583 1.5020
H 0.3645 0.1448 2.0438
H 1.5552 0.5448 0.8163
H 0.0910 2.4790 1.4321

## C#CCCOC(=O)OCC(N)=O, C7H9NO4

Vibrational wavenumbers, cm⁻¹: 22, 41, 50, 80, 93, 126, 150, 171, 266, 287, 317, 330, 348, 422, 492, 524, 545, 623, 651, 664, 673, 724, 796, 805, 891, 971, 984, 1028, 1029, 1074, 1103, 1110, 1163, 1263, 1268, 1303, 1322, 1342, 1381, 1422, 1435, 1490, 1494, 1505, 1620, 1779, 1811, 2181, 3061, 3091, 3098, 3110, 3147, 3164, 3464, 3610, 3752
Zero-point energy: 4.380 eV
Entropy at 298.15 K (vibrations below 60 cm^-1 counted as 60): 478.0 J/(mol K)
Rotational constants (GHz): 3.901, 0.308, 0.295

21
C7H9NO4
C -3.2614 4.0504 0.3971
C -2.5028 3.1347 0.5905
C -1.6054 1.9992 0.7814
C -1.8435 0.9527 -0.2973
O -1.0506 -0.2205 -0.0523
C 0.2231 -0.1196 -0.4241
O 0.7491 0.8328 -0.9327
O 0.8262 -1.2757 -0.1322
C 2.2176 -1.3155 -0.4704
C 2.7842 -2.6851 -0.1622
N 1.9144 -3.6000 0.3147
O 3.9646 -2.8951 -0.3551
H -3.9210 4.8667 0.2382
H -1.7766 1.5516 1.7607
H -0.5699 2.3341 0.7371
H -2.8699 0.6011 -0.2745
H -1.6096 1.3518 -1.2809
H 2.3552 -1.1055 -1.5284
H 2.7662 -0.5719 0.1030
H 0.9495 -3.3700 0.4568
H 2.2607 -4.5160 0.5304